Enthalpies of isomers (computed, gas phase, 298.15 K)

**C10H11NO2 (±0.6 kcal/mol)**

isomer: ΔH relative to the lowest isomer listed (kcal/mol)
C[C@@H](O)[C@H](O)c1ccc(C#N)cc1: 0.0
N#Cc1ccc(C[C@@H](O)CO)cc1: 2.8
C=C[C@@H](O)C(=O)Cc1ccncc1: 17.4
C#CC[C@@H](O)[C@@H](O)c1ccncc1: 40.6

**C9H12O4 (±0.2 kcal/mol)**

C=C[C@@H](OC(=O)CC(C)=O)[C@H]1CO1: 0.0
C=C[C@@H](OC(=O)CC(C)=O)[C@@H]1CO1: 0.1